Computed acidities (gas phase, 298.15 K, machine-learned potential, ±1.9 kJ/mol)

NCc1ccoc1N

ion formed: atom | deprotonation enthalpy (kJ/mol)
[NH-]c1occc1CN: N | 1508
[NH-]Cc1ccoc1N: N | 1607

CN(C)C=CCOO

CN(C)C=CCO[O-]: O | 1556

CN(C)CC=NCCO

CN(C)CC=NCC[O-]: O | 1569